Proton affinities, calculated (gas phase, 298.15 K, ±0.02 eV):

**Cc1ncccc1NO**

| ion formed | atom | proton affinity (eV) |
| --- | --- | --- |
| Cc1[nH+]cccc1NO | N | 9.923 |
| Cc1ncccc1[NH2+]O | N | 8.805 |

**CNC(=O)N[SiH3]**

| ion formed | atom | proton affinity (eV) |
| --- | --- | --- |
| CNC(=[OH+])N[SiH3] | O | 9.283 |

**CC(C)(C=O)CN**

| ion formed | atom | proton affinity (eV) |
| --- | --- | --- |
| CC(C)(C=O)C[NH3+] | N | 9.699 |

**COCC(F)NC(C)=O**

| ion formed | atom | proton affinity (eV) |
| --- | --- | --- |
| COCC(F)NC(C)=[OH+] | O | 9.324 |